## Bond strengths, calculated (gas phase, 298.15 K, machine-learned potential, ±2 kJ/mol)

### CC(C)C1C=C(CC#N)C1

| bond | radicals formed | bond dissociation enthalpy (kJ/mol) |
| --- | --- | --- |
| C-H | CC(C)C1C=C([CH]C#N)C1 + [H] | 334.0 |
| C-C | C[CH]C + N#CCC1=C[CH]C1 | 338.0 |
| C-C | [CH3] + C[CH]C1C=C(CC#N)C1 | 370.6 |
| C-H | CC(C)[C]1C=C(CC#N)C1 + [H] | 377.9 |
| C-H | CC(C)C1[CH]C(CC#N)=C1 + [H] | 383.6 |
| C-C | CC(C)C1C=[C]C1 + [CH2]C#N | 402.2 |
| C-H | C[C](C)C1C=C(CC#N)C1 + [H] | 405.7 |
| C-H | [CH2]C(C)C1C=C(CC#N)C1 + [H] | 426.4 |
| C-C | [CH2]C1=CC(C(C)C)C1 + [C]#N | 439.5 |
| C-H | CC(C)C1[C]=C(CC#N)C1 + [H] | 467.3 |

### NC1CN(O)CCO1

| bond | radicals formed | bond dissociation enthalpy (kJ/mol) |
| --- | --- | --- |
| N-O | NC1C[N]CCO1 + [OH] | 263.0 |
| O-H | NC1CN([O])CCO1 + [H] | 315.9 |
| C-N | [NH2] + ON1C[CH]OCC1 | 379.6 |
| C-H | N[C]1CN(O)CCO1 + [H] | 399.2 |
| C-H | NC1[CH]N(O)CCO1 + [H] | 402.1 |
| C-H | NC1CN(O)[CH]CO1 + [H] | 402.9 |
| C-H | NC1CN(O)C[CH]O1 + [H] | 405.5 |
| N-H | [NH]C1CN(O)CCO1 + [H] | 431.1 |

### COC1C=CC(OC)C=C1

| bond | radicals formed | bond dissociation enthalpy (kJ/mol) |
| --- | --- | --- |
| C-O | C[O] + COC1C=C[CH]C=C1 | 256.3 |
| C-H | CO[C]1C=CC(OC)C=C1 + [H] | 298.7 |
| C-O | [CH3] + COC1C=CC([O])C=C1 | 352.0 |
| C-H | [CH2]OC1C=CC(OC)C=C1 + [H] | 402.2 |
| C-H | COC1[C]=CC(OC)C=C1 + [H] | 461.8 |